**Acidities, computed (gas phase, 298.15 K, ±0.5 kcal/mol)**

**NC(C(=O)O)[N+](=O)[O-]**

ion formed: atom; deprotonation enthalpy (kcal/mol)
- N[C-](C(=O)O)[N+](=O)[O-]: C; 320.7
- NC(C(=O)[O-])[N+](=O)[O-]: O; 325.9

**NC(C(=O)O)c1ccc(C(F)(F)F)cc1**

- NC(C(=O)[O-])c1ccc(C(F)(F)F)cc1: O; 329.7
- N[C-](C(=O)O)c1ccc(C(F)(F)F)cc1: C; 339.1

**NC(C(=O)O)c1ccc(Cl)cc1**

- NC(C(=O)[O-])c1ccc(Cl)cc1: O; 332.1
- N[C-](C(=O)O)c1ccc(Cl)cc1: C; 346.8

**NC(C(=O)O)c1ccc(F)cc1**

- NC(C(=O)[O-])c1ccc(F)cc1: O; 333.3
- N[C-](C(=O)O)c1ccc(F)cc1: C; 349.9